## Proton affinities of O=C(O)COB(O)O, computed (isolated molecules, 298.15 K, machine-learned potential, ±1.9 kJ/mol)

ion formed: atom, proton affinity (kJ/mol)
OB(O)OCC(O)=[OH+]: O, 813.8
O=C(O)C[OH+]B(O)O: O, 795.4